**Conformers, computed (isolated molecules, atoms numbered as in the SMILES, hydrogens last, ±0.1 kcal/mol)**

C[C@H]1[C@@H](O)CNC[C@]1(C)[N+](=O)[O-]:

conformer: shape | ΔE (kcal/mol)
1: C2-C3-O4-H18 89°; C7-C8-N10-O11 -57°; C1 on C2 equatorial; O4 on C3 axial; C9 on C8 axial; N10 on C8 equatorial | 0.00
2: C2-C3-O4-H18 -171°; C7-C8-N10-O11 11°; C1 on C2 axial; O4 on C3 equatorial; C9 on C8 equatorial; N10 on C8 axial | 0.77
3: C2-C3-O4-H18 -69°; C7-C8-N10-O11 -169°; C1 on C2 axial; O4 on C3 equatorial; C9 on C8 equatorial; N10 on C8 axial | 0.84
4: C2-C3-O4-H18 -64°; C7-C8-N10-O11 122°; C1 on C2 equatorial; O4 on C3 axial; C9 on C8 axial; N10 on C8 equatorial | 2.21
5: C2-C3-O4-H18 -174°; C7-C8-N10-O11 -134° | 5.04

C[C@H]1[C@@H](O)CNC[C@@]1(C)[N+](=O)[O-]:

1: C2-C3-O4-H18 50°; C7-C8-N10-O11 -117°; C1 on C2 equatorial; O4 on C3 axial; C9 on C8 equatorial; N10 on C8 axial; hydrogen bond O4-H···O12 1.88 Å | 0.00
2: C2-C3-O4-H18 -179°; C7-C8-N10-O11 -175°; C1 on C2 equatorial; O4 on C3 axial; C9 on C8 equatorial; N10 on C8 axial; hydrogen bond N6-H···O12 2.30 Å | 1.46
3: C2-C3-O4-H18 87°; C7-C8-N10-O11 -171°; C1 on C2 equatorial; O4 on C3 axial; C9 on C8 equatorial; N10 on C8 axial; hydrogen bond O4-H···N6 2.22 Å | 2.02
4: C2-C3-O4-H18 -172°; C7-C8-N10-O11 -1°; C1 on C2 axial; O4 on C3 equatorial; C9 on C8 axial; N10 on C8 equatorial | 2.97
5: C2-C3-O4-H18 34°; C7-C8-N10-O11 -128°; hydrogen bond O4-H···O12 1.89 Å | 4.62

N#CC/C=C\C(=O)C[SiH3]:

1: C2-C3-C4-C5 179°; C4-C5-C6-O7 2°; C5-C6-C8-Si9 -84° | 0.00
2: C2-C3-C4-C5 -173°; C4-C5-C6-O7 -5°; C5-C6-C8-Si9 85° | 0.00
3: C2-C3-C4-C5 -176°; C4-C5-C6-O7 -2°; C5-C6-C8-Si9 178° | 1.07
4: C2-C3-C4-C5 -167°; C4-C5-C6-O7 -7°; C5-C6-C8-Si9 -173° | 1.11

C=CC[P@H]NC(C)=O:

1: C1-C2-C3-P4 110°; C2-C3-P4-N5 -70°; C3-P4-N5-C6 -56°; P4-N5-C6-C7 177° | 0.00
2: C1-C2-C3-P4 -104°; C2-C3-P4-N5 172°; C3-P4-N5-C6 -60°; P4-N5-C6-C7 -179° | 0.60
3: C1-C2-C3-P4 -101°; C2-C3-P4-N5 51°; C3-P4-N5-C6 133°; P4-N5-C6-C7 4° | 0.63
4: C1-C2-C3-P4 100°; C2-C3-P4-N5 153°; C3-P4-N5-C6 -60°; P4-N5-C6-C7 -176° | 0.69
5: C1-C2-C3-P4 -109°; C2-C3-P4-N5 -69°; C3-P4-N5-C6 -60°; P4-N5-C6-C7 -175° | 1.07

C=Cc1cc(SC)[nH]n1:

1: C1-C2-C3-C4 1°; C4-C5-S6-C7 -84° | 0.00
2: C1-C2-C3-C4 180°; C4-C5-S6-C7 1° | 1.88

O=C(N[C@H]1CCC[C@H]1C(=O)CC1CC1)c1ccccc1:

1: O1-C2-N3-C4 -6°; C2-N3-C4-C5 78°; C7-C8-C9-O10 47°; C8-C9-C11-C12 -180°; C9-C11-C12-C13 -157°; hydrogen bond N3-H···O10 2.04 Å | 0.00
2: O1-C2-N3-C4 2°; C2-N3-C4-C5 107°; C7-C8-C9-O10 99°; C8-C9-C11-C12 158°; C9-C11-C12-C13 -156°; hydrogen bond N3-H···O10 2.09 Å | 0.06
3: O1-C2-N3-C4 -7°; C2-N3-C4-C5 163°; C7-C8-C9-O10 33°; C8-C9-C11-C12 -169°; C9-C11-C12-C13 -153° | 0.10
4: O1-C2-N3-C4 -3°; C2-N3-C4-C5 126°; C7-C8-C9-O10 93°; C8-C9-C11-C12 176°; C9-C11-C12-C13 88°; hydrogen bond N3-H···O10 2.27 Å | 0.24
5: O1-C2-N3-C4 -6°; C2-N3-C4-C5 76°; C7-C8-C9-O10 53°; C8-C9-C11-C12 70°; C9-C11-C12-C13 -91°; hydrogen bond N3-H···O10 2.02 Å | 0.27